Reaction enthalpies from bond strengths, computed (isolated molecules, 298.15 K, bond dissociation enthalpies in kJ/mol, ±1.9 kJ/mol)

CCC1=CC1CCl + hydrogen chloride (Cl) -> dichloromethane (ClCCl) + CCC1=CC1: ΔH 61.4 kJ/mol
  broken: C-C in CCC1=CC1CCl 374.8, Cl-H in hydrogen chloride (Cl) 431.1
  formed: C-Cl in dichloromethane (ClCCl) 329.8, C-H in CCC1=CC1 414.7